Conformers of C[S@](=O)CC(=O)O/N=C\Oc1ccccc1 (computed, gas phase, atoms numbered as in the SMILES, hydrogens last, from a machine-learned potential, ±0.4 kJ/mol):

| conformer | shape | energy above the lowest (kJ/mol) |
| --- | --- | --- |
| 1 | C1-S2-C4-C5 54°; S2-C4-C5-O6 -92°; C4-C5-O7-N8 8°; C5-O7-N8-C9 -133°; N8-C9-O10-C11 163° | 0.0 |
| 2 | C1-S2-C4-C5 -66°; S2-C4-C5-O6 -62°; C4-C5-O7-N8 174°; C5-O7-N8-C9 75°; N8-C9-O10-C11 -156° | 3.1 |
| 3 | C1-S2-C4-C5 -75°; S2-C4-C5-O6 77°; C4-C5-O7-N8 174°; C5-O7-N8-C9 171°; N8-C9-O10-C11 -170° | 4.9 |
| 4 | C1-S2-C4-C5 64°; S2-C4-C5-O6 -82°; C4-C5-O7-N8 -179°; C5-O7-N8-C9 161°; N8-C9-O10-C11 176° | 6.2 |
| 5 | C1-S2-C4-C5 63°; S2-C4-C5-O6 -83°; C4-C5-O7-N8 -178°; C5-O7-N8-C9 160°; N8-C9-O10-C11 24° | 9.1 |